# Bond strengths, calculated (gas phase, 298.15 K, from a machine-learned potential, ±0.5 kcal/mol)

## NCCc1ccc(F)cc1

bond	radicals formed	bond dissociation enthalpy (kcal/mol)
C-C	[CH2]N + [CH2]c1ccc(F)cc1	71.1
C-N	[NH2] + [CH2]Cc1ccc(F)cc1	86.8
C-H	NC[CH]c1ccc(F)cc1 + [H]	89.5
C-H	N[CH]Cc1ccc(F)cc1 + [H]	92.0
N-H	[NH]CCc1ccc(F)cc1 + [H]	100.4
C-C	[CH2]CN + Fc1cc[c]cc1	104.5
C-H	NCCc1[c]cc(F)cc1 + [H]	112.7
C-H	NCCc1c[c]c(F)cc1 + [H]	115.0
C-F	NCCc1cc[c]cc1 + [F]	126.6

## NCCc1cccs1

bond	radicals formed	bond dissociation enthalpy (kcal/mol)
C-C	[CH2]N + [CH2]c1cccs1	68.6
C-H	NC[CH]c1cccs1 + [H]	86.1
C-N	[NH2] + [CH2]Cc1cccs1	86.9
C-H	N[CH]Cc1cccs1 + [H]	91.9
N-H	[NH]CCc1cccs1 + [H]	100.7
C-C	[CH2]CN + [c]1cccs1	109.2
C-H	NCCc1c[c]cs1 + [H]	115.2
C-H	NCCc1[c]ccs1 + [H]	115.4
C-H	NCCc1cc[c]s1 + [H]	117.5

## Nc1ccc(C(N)CC2CC2)cc1

bond	radicals formed	bond dissociation enthalpy (kcal/mol)
C-C	N[CH]c1ccc(N)cc1 + [CH2]C1CC1	69.5
C-N	Nc1ccc([CH]CC2CC2)cc1 + [NH2]	74.6
C-H	N[C](CC1CC1)c1ccc(N)cc1 + [H]	82.6
N-H	[NH]c1ccc(C(N)CC2CC2)cc1 + [H]	89.8
C-C	Nc1cc[c]cc1 + N[CH]CC1CC1	96.7
C-H	Nc1ccc(C(N)[CH]C2CC2)cc1 + [H]	97.4
C-C	[CH2]C(N)c1ccc(N)cc1 + [CH]1CC1	99.5
N-H	[NH]C(CC1CC1)c1ccc(N)cc1 + [H]	100.7
C-N	[NH2] + NC(CC1CC1)c1cc[c]cc1	103.8
C-H	Nc1ccc(C(N)C[C]2CC2)cc1 + [H]	106.0
C-H	Nc1ccc(C(N)CC2[CH]C2)cc1 + [H]	108.6
C-H	Nc1c[c]c(C(N)CC2CC2)cc1 + [H]	112.3
C-H	Nc1[c]cc(C(N)CC2CC2)cc1 + [H]	112.8